**Calculated effects of one substituent (isolated molecules, 298.15 K, ±2 kJ/mol)**

Bond dissociation enthalpy

substituent: molecule | product | bond dissociation enthalpy (kJ/mol)
acetoxy: CC(=O)Oc1c[nH]c(S(C)(=O)=O)n1 | CC(=O)OC1=C[N]C(S(C)(=O)=O)=N1 + [H] | 405.0
trifluoromethyl: CS(=O)(=O)c1nc(C(F)(F)F)c[nH]1 | CS(=O)(=O)C1=NC(C(F)(F)F)=C[N]1 + [H] | 439.9
hydroxymethyl: CS(=O)(=O)c1nc(CO)c[nH]1 | CS(=O)(=O)C1=NC(CO)=C[N]1 + [H] | 414.2
acetyl: CC(=O)c1c[nH]c(S(C)(=O)=O)n1 | CC(=O)C1=C[N]C(S(C)(=O)=O)=N1 + [H] | 429.7
nitro: CS(=O)(=O)c1nc([N+](=O)[O-])c[nH]1 | CS(=O)(=O)C1=NC([N+](=O)[O-])=C[N]1 + [H] | 440.5
formyl: CS(=O)(=O)c1nc(C=O)c[nH]1 | CS(=O)(=O)C1=NC(C=O)=C[N]1 + [H] | 432.2
vinyl: C=Cc1c[nH]c(S(C)(=O)=O)n1 | C=CC1=C[N]C(S(C)(=O)=O)=N1 + [H] | 397.7
cyano: CS(=O)(=O)c1nc(C#N)c[nH]1 | CS(=O)(=O)C1=NC(C#N)=C[N]1 + [H] | 426.1

substituent: molecule | product | bond dissociation enthalpy (kJ/mol)
isopropyl: CC(C)c1ccc2ccc(S)cc2n1 | CC(C)c1ccc2c[c]c(S)cc2n1 + [H] | 475.7
hydroxymethyl: OCc1ccc2ccc(S)cc2n1 | OCc1ccc2c[c]c(S)cc2n1 + [H] | 474.9
bromo: Sc1ccc2ccc(Br)nc2c1 | Sc1[c]cc2ccc(Br)nc2c1 + [H] | 475.2
nitro: O=[N+]([O-])c1ccc2ccc(S)cc2n1 | O=[N+]([O-])c1ccc2c[c]c(S)cc2n1 + [H] | 475.4
trifluoromethyl: FC(F)(F)c1ccc2ccc(S)cc2n1 | FC(F)(F)c1ccc2c[c]c(S)cc2n1 + [H] | 474.9
methylsulfonyl: CS(=O)(=O)c1ccc2ccc(S)cc2n1 | CS(=O)(=O)c1ccc2c[c]c(S)cc2n1 + [H] | 475.2
ethyl: CCc1ccc2ccc(S)cc2n1 | CCc1ccc2c[c]c(S)cc2n1 + [H] | 474.2
dimethylamino: CN(C)c1ccc2ccc(S)cc2n1 | CN(C)c1ccc2c[c]c(S)cc2n1 + [H] | 475.1

Deprotonation enthalpy

substituent: molecule | product | deprotonation enthalpy (kJ/mol)
cyano: COC(=O)N1CCC(C#N)CC1=O | COC(=O)N1CC[C-](C#N)CC1=O | 1508.5
carboxy: COC(=O)N1CCC(C(=O)O)CC1=O | COC(=O)N1CC[C-](C(=O)O)CC1=O | 1490.6
acetyl: COC(=O)N1CCC(C(C)=O)CC1=O | COC(=O)N1CC[C-](C(C)=O)CC1=O | 1488.4
methylsulfonyl: COC(=O)N1CCC(S(C)(=O)=O)CC1=O | COC(=O)N1CC[C-](S(C)(=O)=O)CC1=O | 1494.3
methoxycarbonyl: COC(=O)C1CCN(C(=O)OC)C(=O)C1 | COC(=O)[C-]1CCN(C(=O)OC)C(=O)C1 | 1503.2
formyl: COC(=O)N1CCC(C=O)CC1=O | COC(=O)N1CC[C-](C=O)CC1=O | 1468.4
carbamoyl: COC(=O)N1CCC(C(N)=O)CC1=O | COC(=O)N1CC[C-](C(N)=O)CC1=O | 1520.1
nitro: COC(=O)N1CCC([N+](=O)[O-])CC1=O | COC(=O)N1CC[C-]([N+](=O)[O-])CC1=O | 1439.5